# Computed conformers (gas phase, atoms numbered as in the SMILES, hydrogens last, ±0.1 kcal/mol)

## OCC[C@]1(O)CCSCO1

conformer: shape | ΔE (kcal/mol)
1: H11-O1-C2-C3 -171°; O1-C2-C3-C4 63°; C2-C3-C4-O5 -66°; C3-C4-O5-H16 38°; C3 on C4 equatorial; O5 on C4 axial; hydrogen bond O5-H···O1 1.89 Å | 0.00
2: H11-O1-C2-C3 -32°; O1-C2-C3-C4 -38°; C2-C3-C4-O5 -38°; C3-C4-O5-H16 56°; C3 on C4 equatorial; O5 on C4 axial; hydrogen bond O1-H···O10 2.14 Å; hydrogen bond O5-H···O1 2.06 Å | 1.66
3: H11-O1-C2-C3 178°; O1-C2-C3-C4 -82°; C2-C3-C4-O5 -180°; C3-C4-O5-H16 53°; C3 on C4 equatorial; O5 on C4 axial | 4.04
4: H11-O1-C2-C3 73°; O1-C2-C3-C4 62°; C2-C3-C4-O5 -64°; C3-C4-O5-H16 43°; hydrogen bond O5-H···O1 1.95 Å | 4.20
5: H11-O1-C2-C3 -180°; O1-C2-C3-C4 -172°; C2-C3-C4-O5 61°; C3-C4-O5-H16 55°; C3 on C4 equatorial; O5 on C4 axial | 4.57

## OCCC1(OC(F)(F)F)CCCC1

1: H14-O1-C2-C3 174°; O1-C2-C3-C4 175°; C2-C3-C4-O5 47°; C3-C4-O5-C6 80°; C4-O5-C6-F7 78° | 0.00
2: H14-O1-C2-C3 -178°; O1-C2-C3-C4 80°; C2-C3-C4-O5 64°; C3-C4-O5-C6 49°; C4-O5-C6-F7 43° | 0.33
3: H14-O1-C2-C3 54°; O1-C2-C3-C4 -80°; C2-C3-C4-O5 57°; C3-C4-O5-C6 164°; C4-O5-C6-F7 39°; hydrogen bond O1-H···O5 2.09 Å | 0.70
4: H14-O1-C2-C3 -175°; O1-C2-C3-C4 -61°; C2-C3-C4-O5 -149°; C3-C4-O5-C6 -80°; C4-O5-C6-F7 42° | 0.75
5: H14-O1-C2-C3 -70°; O1-C2-C3-C4 -173°; C2-C3-C4-O5 -44°; C3-C4-O5-C6 -77°; C4-O5-C6-F7 49° | 1.46